Bond lengths and angles, computed (gas phase, atoms numbered as in the SMILES, hydrogens last)

Nc1ccc(CCCO)cc1

{"bond": "N1-C2", "length_angstrom": 1.401}
{"bond": "C2:C3", "length_angstrom": 1.394}
{"bond": "C3:C4", "length_angstrom": 1.390}
{"bond": "C4:C5", "length_angstrom": 1.394}
{"bond": "C5-C6", "length_angstrom": 1.504}
{"bond": "C6-C7", "length_angstrom": 1.532}
{"bond": "C7-C8", "length_angstrom": 1.512}
{"bond": "C8-O9", "length_angstrom": 1.425}
{"bond": "C5:C10", "length_angstrom": 1.395}
{"bond": "C10:C11", "length_angstrom": 1.388}
{"bond": "C11:C2", "length_angstrom": 1.396}
{"bond": "N1-H12", "length_angstrom": 1.007}
{"bond": "N1-H13", "length_angstrom": 1.007}
{"bond": "C3-H14", "length_angstrom": 1.083}
{"bond": "C4-H15", "length_angstrom": 1.083}
{"bond": "C6-H16", "length_angstrom": 1.091}
{"bond": "C6-H17", "length_angstrom": 1.089}
{"bond": "C7-H18", "length_angstrom": 1.091}
{"bond": "C7-H19", "length_angstrom": 1.092}
{"bond": "C8-H20", "length_angstrom": 1.093}
{"bond": "C8-H21", "length_angstrom": 1.093}
{"bond": "O9-H22", "length_angstrom": 0.958}
{"bond": "C10-H23", "length_angstrom": 1.083}
{"bond": "C11-H24", "length_angstrom": 1.083}

{"angle": "N1-C2-C3", "value_degrees": 120.8}
{"angle": "N1-C2-C11", "value_degrees": 120.6}
{"angle": "C3-C2-C11", "value_degrees": 118.5}
{"angle": "C2-C3-C4", "value_degrees": 120.5}
{"angle": "C3-C4-C5", "value_degrees": 121.5}
{"angle": "C4-C5-C6", "value_degrees": 121.3}
{"angle": "C4-C5-C10", "value_degrees": 117.6}
{"angle": "C6-C5-C10", "value_degrees": 121.1}
{"angle": "C5-C6-C7", "value_degrees": 112.7}
{"angle": "C6-C7-C8", "value_degrees": 113.0}
{"angle": "C7-C8-O9", "value_degrees": 108.0}
{"angle": "C5-C10-C11", "value_degrees": 121.5}
{"angle": "C10-C11-C2", "value_degrees": 120.4}

O=[N+]([O-])CSCc1ccco1

{"bond": "O1=N2", "length_angstrom": 1.218}
{"bond": "N2-O3", "length_angstrom": 1.225}
{"bond": "N2-C4", "length_angstrom": 1.498}
{"bond": "C4-S5", "length_angstrom": 1.784}
{"bond": "S5-C6", "length_angstrom": 1.826}
{"bond": "C6-C7", "length_angstrom": 1.475}
{"bond": "C7:C8", "length_angstrom": 1.359}
{"bond": "C8:C9", "length_angstrom": 1.433}
{"bond": "C9:C10", "length_angstrom": 1.354}
{"bond": "C10:O11", "length_angstrom": 1.360}
{"bond": "O11:C7", "length_angstrom": 1.362}
{"bond": "C4-H12", "length_angstrom": 1.087}
{"bond": "C4-H13", "length_angstrom": 1.084}
{"bond": "C6-H14", "length_angstrom": 1.089}
{"bond": "C6-H15", "length_angstrom": 1.086}
{"bond": "C8-H16", "length_angstrom": 1.076}
{"bond": "C9-H17", "length_angstrom": 1.075}
{"bond": "C10-H18", "length_angstrom": 1.074}

{"angle": "O1-N2-O3", "value_degrees": 125.6}
{"angle": "O1-N2-C4", "value_degrees": 117.9}
{"angle": "O3-N2-C4", "value_degrees": 116.5}
{"angle": "N2-C4-S5", "value_degrees": 111.4}
{"angle": "C4-S5-C6", "value_degrees": 100.2}
{"angle": "S5-C6-C7", "value_degrees": 113.5}
{"angle": "C6-C7-C8", "value_degrees": 132.4}
{"angle": "C6-C7-O11", "value_degrees": 117.2}
{"angle": "C8-C7-O11", "value_degrees": 110.3}
{"angle": "C7-C8-C9", "value_degrees": 106.2}
{"angle": "C8-C9-C10", "value_degrees": 106.0}
{"angle": "C9-C10-O11", "value_degrees": 110.7}
{"angle": "C10-O11-C7", "value_degrees": 106.8}

C=C[C@@H](CC#N)N/C=C/c1ccc([N+](=O)[O-])cc1

{"bond": "C1=C2", "length_angstrom": 1.331}
{"bond": "C2-C3", "length_angstrom": 1.502}
{"bond": "C3-C4", "length_angstrom": 1.539}
{"bond": "C4-C5", "length_angstrom": 1.462}
{"bond": "C5#N6", "length_angstrom": 1.156}
{"bond": "C3-N7", "length_angstrom": 1.448}
{"bond": "N7-C8", "length_angstrom": 1.375}
{"bond": "C8=C9", "length_angstrom": 1.348}
{"bond": "C9-C10", "length_angstrom": 1.460}
{"bond": "C10:C11", "length_angstrom": 1.402}
{"bond": "C11:C12", "length_angstrom": 1.386}
{"bond": "C12:C13", "length_angstrom": 1.385}
{"bond": "C13-N14", "length_angstrom": 1.462}
{"bond": "N14=O15", "length_angstrom": 1.223}
{"bond": "N14-O16", "length_angstrom": 1.223}
{"bond": "C13:C17", "length_angstrom": 1.388}
{"bond": "C17:C18", "length_angstrom": 1.384}
{"bond": "C18:C10", "length_angstrom": 1.404}
{"bond": "C1-H19", "length_angstrom": 1.081}
{"bond": "C1-H20", "length_angstrom": 1.080}
{"bond": "C2-H21", "length_angstrom": 1.084}
{"bond": "C3-H22", "length_angstrom": 1.093}
{"bond": "C4-H23", "length_angstrom": 1.089}
{"bond": "C4-H24", "length_angstrom": 1.089}
{"bond": "N7-H25", "length_angstrom": 1.007}
{"bond": "C8-H26", "length_angstrom": 1.082}
{"bond": "C9-H27", "length_angstrom": 1.083}
{"bond": "C11-H28", "length_angstrom": 1.082}
{"bond": "C12-H29", "length_angstrom": 1.078}
{"bond": "C17-H30", "length_angstrom": 1.078}
{"bond": "C18-H31", "length_angstrom": 1.081}

{"angle": "C1-C2-C3", "value_degrees": 126.4}
{"angle": "C2-C3-C4", "value_degrees": 114.7}
{"angle": "C2-C3-N7", "value_degrees": 108.5}
{"angle": "C4-C3-N7", "value_degrees": 112.0}
{"angle": "C3-C4-C5", "value_degrees": 111.5}
{"angle": "C4-C5-N6", "value_degrees": 177.5}
{"angle": "C3-N7-C8", "value_degrees": 121.9}
{"angle": "N7-C8-C9", "value_degrees": 126.9}
{"angle": "C8-C9-C10", "value_degrees": 124.2}
{"angle": "C9-C10-C11", "value_degrees": 118.8}
{"angle": "C9-C10-C18", "value_degrees": 123.2}
{"angle": "C11-C10-C18", "value_degrees": 117.9}
{"angle": "C10-C11-C12", "value_degrees": 121.6}
{"angle": "C11-C12-C13", "value_degrees": 118.6}

C=C[C@@H](CC#N)N/C=C\c1ccc([N+](=O)[O-])cc1

{"bond": "C1=C2", "length_angstrom": 1.331}
{"bond": "C2-C3", "length_angstrom": 1.498}
{"bond": "C3-C4", "length_angstrom": 1.535}
{"bond": "C4-C5", "length_angstrom": 1.463}
{"bond": "C5#N6", "length_angstrom": 1.156}
{"bond": "C3-N7", "length_angstrom": 1.459}
{"bond": "N7-C8", "length_angstrom": 1.387}
{"bond": "C8=C9", "length_angstrom": 1.347}
{"bond": "C9-C10", "length_angstrom": 1.461}
{"bond": "C10:C11", "length_angstrom": 1.403}
{"bond": "C11:C12", "length_angstrom": 1.388}
{"bond": "C12:C13", "length_angstrom": 1.385}
{"bond": "C13-N14", "length_angstrom": 1.465}
{"bond": "N14=O15", "length_angstrom": 1.223}
{"bond": "N14-O16", "length_angstrom": 1.223}
{"bond": "C13:C17", "length_angstrom": 1.388}
{"bond": "C17:C18", "length_angstrom": 1.384}
{"bond": "C18:C10", "length_angstrom": 1.404}
{"bond": "C1-H19", "length_angstrom": 1.080}
{"bond": "C1-H20", "length_angstrom": 1.082}
{"bond": "C2-H21", "length_angstrom": 1.085}
{"bond": "C3-H22", "length_angstrom": 1.097}
{"bond": "C4-H23", "length_angstrom": 1.088}
{"bond": "C4-H24", "length_angstrom": 1.090}
{"bond": "N7-H25", "length_angstrom": 1.012}
{"bond": "C8-H26", "length_angstrom": 1.082}
{"bond": "C9-H27", "length_angstrom": 1.081}
{"bond": "C11-H28", "length_angstrom": 1.080}
{"bond": "C12-H29", "length_angstrom": 1.078}
{"bond": "C17-H30", "length_angstrom": 1.078}
{"bond": "C18-H31", "length_angstrom": 1.082}

{"angle": "C1-C2-C3", "value_degrees": 123.6}
{"angle": "C2-C3-C4", "value_degrees": 108.9}
{"angle": "C2-C3-N7", "value_degrees": 110.7}
{"angle": "C4-C3-N7", "value_degrees": 108.2}
{"angle": "C3-C4-C5", "value_degrees": 111.4}
{"angle": "C4-C5-N6", "value_degrees": 176.7}
{"angle": "C3-N7-C8", "value_degrees": 117.4}
{"angle": "N7-C8-C9", "value_degrees": 127.5}
{"angle": "C8-C9-C10", "value_degrees": 127.7}
{"angle": "C9-C10-C11", "value_degrees": 123.2}
{"angle": "C9-C10-C18", "value_degrees": 118.7}
{"angle": "C11-C10-C18", "value_degrees": 118.1}
{"angle": "C10-C11-C12", "value_degrees": 121.1}
{"angle": "C11-C12-C13", "value_degrees": 118.8}

CCC[C@@H](Br)Cc1ccccc1

{"bond": "C1-C2", "length_angstrom": 1.522}
{"bond": "C2-C3", "length_angstrom": 1.521}
{"bond": "C3-C4", "length_angstrom": 1.515}
{"bond": "C4-Br5", "length_angstrom": 1.966}
{"bond": "C4-C6", "length_angstrom": 1.526}
{"bond": "C6-C7", "length_angstrom": 1.507}
{"bond": "C7:C8", "length_angstrom": 1.394}
{"bond": "C8:C9", "length_angstrom": 1.392}
{"bond": "C9:C10", "length_angstrom": 1.390}
{"bond": "C10:C11", "length_angstrom": 1.392}
{"bond": "C11:C12", "length_angstrom": 1.390}
{"bond": "C12:C7", "length_angstrom": 1.396}
{"bond": "C1-H13", "length_angstrom": 1.090}
{"bond": "C1-H14", "length_angstrom": 1.089}
{"bond": "C1-H15", "length_angstrom": 1.091}
{"bond": "C2-H16", "length_angstrom": 1.093}
{"bond": "C2-H17", "length_angstrom": 1.090}
{"bond": "C3-H18", "length_angstrom": 1.095}
{"bond": "C3-H19", "length_angstrom": 1.094}
{"bond": "C4-H20", "length_angstrom": 1.089}
{"bond": "C6-H21", "length_angstrom": 1.090}
{"bond": "C6-H22", "length_angstrom": 1.091}
{"bond": "C8-H23", "length_angstrom": 1.083}
{"bond": "C9-H24", "length_angstrom": 1.081}
{"bond": "C10-H25", "length_angstrom": 1.081}
{"bond": "C11-H26", "length_angstrom": 1.081}
{"bond": "C12-H27", "length_angstrom": 1.083}

{"angle": "C1-C2-C3", "value_degrees": 111.7}
{"angle": "C2-C3-C4", "value_degrees": 114.6}
{"angle": "C3-C4-Br5", "value_degrees": 109.8}
{"angle": "C3-C4-C6", "value_degrees": 113.8}
{"angle": "Br5-C4-C6", "value_degrees": 108.0}
{"angle": "C4-C6-C7", "value_degrees": 111.3}
{"angle": "C6-C7-C8", "value_degrees": 121.2}
{"angle": "C6-C7-C12", "value_degrees": 120.1}
{"angle": "C8-C7-C12", "value_degrees": 118.6}
{"angle": "C7-C8-C9", "value_degrees": 120.8}
{"angle": "C8-C9-C10", "value_degrees": 120.1}
{"angle": "C9-C10-C11", "value_degrees": 119.6}
{"angle": "C10-C11-C12", "value_degrees": 120.1}
{"angle": "C11-C12-C7", "value_degrees": 120.8}

C=C[C@@H]1OCC[C@@](O)(/C=C/C2CCCCCCC2)[C@@H]1O

{"bond": "C1=C2", "length_angstrom": 1.334}
{"bond": "C2-C3", "length_angstrom": 1.504}
{"bond": "C3-O4", "length_angstrom": 1.418}
{"bond": "O4-C5", "length_angstrom": 1.423}
{"bond": "C5-C6", "length_angstrom": 1.514}
{"bond": "C6-C7", "length_angstrom": 1.526}
{"bond": "C7-O8", "length_angstrom": 1.419}
{"bond": "C7-C9", "length_angstrom": 1.505}
{"bond": "C9=C10", "length_angstrom": 1.331}
{"bond": "C10-C11", "length_angstrom": 1.501}
{"bond": "C11-C12", "length_angstrom": 1.538}
{"bond": "C12-C13", "length_angstrom": 1.536}
{"bond": "C13-C14", "length_angstrom": 1.532}
{"bond": "C14-C15", "length_angstrom": 1.524}
{"bond": "C15-C16", "length_angstrom": 1.524}
{"bond": "C16-C17", "length_angstrom": 1.532}
{"bond": "C17-C18", "length_angstrom": 1.536}
{"bond": "C7-C19", "length_angstrom": 1.538}
{"bond": "C19-O20", "length_angstrom": 1.417}
{"bond": "C19-C3", "length_angstrom": 1.541}
{"bond": "C18-C11", "length_angstrom": 1.537}
{"bond": "C1-H21", "length_angstrom": 1.083}
{"bond": "C1-H22", "length_angstrom": 1.081}
{"bond": "C2-H23", "length_angstrom": 1.081}
{"bond": "C3-H24", "length_angstrom": 1.091}
{"bond": "C5-H25", "length_angstrom": 1.087}
{"bond": "C5-H26", "length_angstrom": 1.092}
{"bond": "C6-H27", "length_angstrom": 1.091}
{"bond": "C6-H28", "length_angstrom": 1.091}
{"bond": "O8-H29", "length_angstrom": 0.963}
{"bond": "C9-H30", "length_angstrom": 1.087}
{"bond": "C10-H31", "length_angstrom": 1.087}
{"bond": "C11-H32", "length_angstrom": 1.096}
{"bond": "C12-H33", "length_angstrom": 1.091}
{"bond": "C12-H34", "length_angstrom": 1.095}
{"bond": "C13-H35", "length_angstrom": 1.091}
{"bond": "C13-H36", "length_angstrom": 1.090}
{"bond": "C14-H37", "length_angstrom": 1.094}
{"bond": "C14-H38", "length_angstrom": 1.093}
{"bond": "C15-H39", "length_angstrom": 1.092}
{"bond": "C15-H40", "length_angstrom": 1.092}
{"bond": "C16-H41", "length_angstrom": 1.093}
{"bond": "C16-H42", "length_angstrom": 1.093}
{"bond": "C17-H43", "length_angstrom": 1.090}
{"bond": "C17-H44", "length_angstrom": 1.091}
{"bond": "C18-H45", "length_angstrom": 1.092}
{"bond": "C18-H46", "length_angstrom": 1.095}
{"bond": "C19-H47", "length_angstrom": 1.093}
{"bond": "O20-H48", "length_angstrom": 0.963}

{"angle": "C1-C2-C3", "value_degrees": 122.2}
{"angle": "C2-C3-O4", "value_degrees": 112.8}
{"angle": "C2-C3-C19", "value_degrees": 113.3}
{"angle": "O4-C3-C19", "value_degrees": 110.7}
{"angle": "C3-O4-C5", "value_degrees": 113.6}
{"angle": "O4-C5-C6", "value_degrees": 111.1}
{"angle": "C5-C6-C7", "value_degrees": 111.4}
{"angle": "C6-C7-O8", "value_degrees": 106.9}
{"angle": "C6-C7-C9", "value_degrees": 110.0}
{"angle": "C6-C7-C19", "value_degrees": 109.0}
{"angle": "O8-C7-C9", "value_degrees": 111.9}
{"angle": "O8-C7-C19", "value_degrees": 109.4}
{"angle": "C9-C7-C19", "value_degrees": 109.5}
{"angle": "C7-C9-C10", "value_degrees": 125.3}